**Reaction thermochemistry (calculated, isolated molecules, 298.15 K, ±3 kJ/mol)**

reaction: type, ΔH (kJ/mol), Gibbs energy of reaction (kJ/mol)
N#Cc1cocc1C(F)(F)F + nitric acid (O[N+](=O)[O-]) → N#Cc1c(C(F)(F)F)coc1[N+](=O)[O-] + water (O): nitration of the aromatic ring with nitric acid, -75.1, -70.0
N#Cc1cocc1C(N)=O + methane (C) → hydrogen cyanide (C#N) + Cc1cocc1C(N)=O: exchange of groups with methane, 35.1, 32.7